# Reaction thermochemistry (calculated, isolated molecules, 298.15 K, from a machine-learned potential, ±4 kJ/mol)

| reaction | type | ΔH (kJ/mol) | Gibbs energy of reaction (kJ/mol) |
| --- | --- | --- | --- |
| CS(=O)(=O)c1cc(S)cc(C2CC2)c1 + ClCl (chlorine) → CS(=O)(=O)c1cc(C2CC2)cc(S)c1Cl + Cl (hydrogen chloride) | chlorination of the aromatic ring | -107 | -103 |
| CS(=O)(=O)c1cc(S)cc(C2CC2)c1 + [H][H] (hydrogen) → CCCc1cc(S)cc(S(C)(=O)=O)c1 | opening of the three-membered ring with hydrogen | -149 | -118 |
| CS(=O)(=O)c1cc(S)cc(C2CC2)c1 + ClCl (chlorine) → CS(=O)(=O)c1cc(S)c(Cl)c(C2CC2)c1 + Cl (hydrogen chloride) | chlorination of the aromatic ring | -118 | -115 |
| CS(=O)(=O)c1cc(S)cc(C2CC2)c1 + ClCl (chlorine) → CS(=O)(=O)c1cc(S)cc(C2(Cl)CC2)c1 + Cl (hydrogen chloride) | chlorination of a saturated carbon | -116 | -113 |
| CS(=O)(=O)c1cc(S)cc(C2CC2)c1 + ClCl (chlorine) → CS(=O)(=O)c1cc(S)cc(C2CC2Cl)c1 + Cl (hydrogen chloride) | chlorination of a saturated carbon | -113 | -111 |
| CS(=O)(=O)c1cc(S)cc(C2CC2)c1 + [H][H] (hydrogen) → CC(C)c1cc(S)cc(S(C)(=O)=O)c1 | opening of the three-membered ring with hydrogen | -153 | -120 |
| CS(=O)(=O)c1cc(S)cc(C2CC2)c1 + O[N+](=O)[O-] (nitric acid) → CS(=O)(=O)c1cc(C2CC2)cc(S)c1[N+](=O)[O-] + O (water) | nitration of the aromatic ring with nitric acid | -94 | -84 |
| CS(=O)(=O)c1cc(S)cc(C2CC2)c1 + O[N+](=O)[O-] (nitric acid) → CS(=O)(=O)c1cc(S)cc(C2CC2)c1[N+](=O)[O-] + O (water) | nitration of the aromatic ring with nitric acid | -94 | -86 |
| CSc1cc(-c2ccccc2)cc(N(C)C)c1 + OO (hydrogen peroxide) → CN(C)c1cc(-c2ccccc2)cc(S(C)=O)c1 + O (water) | oxidation of the sulfur atom with hydrogen peroxide | -217 | -211 |
| CSc1cc(-c2ccccc2)cc(N(C)C)c1 + ClCl (chlorine) → CSc1cc(-c2ccccc2)cc(N(C)CCl)c1 + Cl (hydrogen chloride) | chlorination of a saturated carbon | -140 | -136 |
| CSc1cc(-c2ccccc2)cc(N(C)C)c1 + O[N+](=O)[O-] (nitric acid) → CSc1cc(N(C)C)cc(-c2ccccc2)c1[N+](=O)[O-] + O (water) | nitration of the aromatic ring with nitric acid | -104 | -99 |
| CSc1cc(-c2ccccc2)cc(N(C)C)c1 + ClCl (chlorine) → CSc1cc(-c2ccccc2Cl)cc(N(C)C)c1 + Cl (hydrogen chloride) | chlorination of the aromatic ring | -116 | -113 |
| CSc1cc(-c2ccccc2)cc(N(C)C)c1 + ClCl (chlorine) → CSc1cc(-c2ccc(Cl)cc2)cc(N(C)C)c1 + Cl (hydrogen chloride) | chlorination of the aromatic ring | -123 | -120 |
| CSc1cc(-c2ccccc2)cc(N(C)C)c1 + ClCl (chlorine) → CN(C)c1cc(SCCl)cc(-c2ccccc2)c1 + Cl (hydrogen chloride) | chlorination of a saturated carbon | -112 | -109 |
| CSc1cc(-c2ccccc2)cc(N(C)C)c1 + O[N+](=O)[O-] (nitric acid) → CSc1cc(-c2ccc([N+](=O)[O-])cc2)cc(N(C)C)c1 + O (water) | nitration of the aromatic ring with nitric acid | -130 | -124 |